Conformers, computed (gas phase, atoms numbered as in the SMILES, hydrogens last, from a machine-learned potential, ±0.1 kcal/mol)

CN(C)c1ccc(N[C@H]2CC[C@H]([N+](=O)[O-])C2)c2nnsc12:

conformer	shape	relative energy (kcal/mol)
1	C1-N2-C4-C5 -115°; C6-C7-N8-C9 -20°; C7-N8-C9-C10 177°; C11-C12-N13-O14 -77°	0.00
2	C1-N2-C4-C5 14°; C6-C7-N8-C9 -18°; C7-N8-C9-C10 -179°; C11-C12-N13-O14 -94°	0.55
3	C1-N2-C4-C5 -115°; C6-C7-N8-C9 -18°; C7-N8-C9-C10 80°; C11-C12-N13-O14 -27°	1.01
4	C1-N2-C4-C5 -115°; C6-C7-N8-C9 11°; C7-N8-C9-C10 -64°; C11-C12-N13-O14 -60°	2.53
5	C1-N2-C4-C5 -114°; C6-C7-N8-C9 18°; C7-N8-C9-C10 69°; C11-C12-N13-O14 -70°	2.84

CN(C)c1ccc(N[C@H]2CC[C@@H]([N+](=O)[O-])C2)c2nnsc12:

conformer	shape	relative energy (kcal/mol)
1	C1-N2-C4-C5 -14°; C6-C7-N8-C9 -23°; C7-N8-C9-C10 -177°; C11-C12-N13-O14 -118°	0.00
2	C1-N2-C4-C5 -115°; C6-C7-N8-C9 -17°; C7-N8-C9-C10 88°; C11-C12-N13-O14 -136°	0.42
3	C1-N2-C4-C5 -119°; C6-C7-N8-C9 10°; C7-N8-C9-C10 71°; C11-C12-N13-O14 -105°; hydrogen bond N8-H···O15 2.21 Å	0.83
4	C1-N2-C4-C5 114°; C6-C7-N8-C9 -14°; C7-N8-C9-C10 177°; C11-C12-N13-O14 12°	2.02
5	C1-N2-C4-C5 118°; C6-C7-N8-C9 -15°; C7-N8-C9-C10 174°; C11-C12-N13-O14 -126°	2.16

COc1ccc(-c2ccc(CC(=O)O)o2)cc1:

conformer	shape	relative energy (kcal/mol)
1	C1-O2-C3-C4 0°; C5-C6-C7-C8 -179°; C9-C10-C11-C12 -120°; C10-C11-C12-O13 -127°; C11-C12-O14-H27 180°	0.00
2	C1-O2-C3-C4 1°; C5-C6-C7-C8 174°; C9-C10-C11-C12 -117°; C10-C11-C12-O13 -119°; C11-C12-O14-H27 -179°	0.05
3	C1-O2-C3-C4 0°; C5-C6-C7-C8 179°; C9-C10-C11-C12 -10°; C10-C11-C12-O13 1°; C11-C12-O14-H27 -180°	0.07
4	C1-O2-C3-C4 180°; C5-C6-C7-C8 167°; C9-C10-C11-C12 -110°; C10-C11-C12-O13 8°; C11-C12-O14-H27 -179°	0.09
5	C1-O2-C3-C4 1°; C5-C6-C7-C8 1°; C9-C10-C11-C12 -120°; C10-C11-C12-O13 -129°; C11-C12-O14-H27 180°	0.20

CO[C@H]1CC[C@H](CC#N)C1=O:

conformer	shape	relative energy (kcal/mol)
1	C1-O2-C3-C4 164°; C5-C6-C7-C8 -54°	0.00
2	C1-O2-C3-C4 174°; C5-C6-C7-C8 -50°	0.20
3	C1-O2-C3-C4 163°; C5-C6-C7-C8 64°	0.25
4	C1-O2-C3-C4 174°; C5-C6-C7-C8 66°	0.76
5	C1-O2-C3-C4 73°; C5-C6-C7-C8 65°	1.59

CO[C@H]1CC[C@@H](CC#N)C1=O:

conformer	shape	relative energy (kcal/mol)
1	C1-O2-C3-C4 172°; C5-C6-C7-C8 -65°	0.00
2	C1-O2-C3-C4 178°; C5-C6-C7-C8 56°	0.42
3	C1-O2-C3-C4 164°; C5-C6-C7-C8 -67°	1.24
4	C1-O2-C3-C4 167°; C5-C6-C7-C8 48°	1.70
5	C1-O2-C3-C4 171°; C5-C6-C7-C8 -167°	2.36

O=C(O)C/C=C\OCC(=O)O:

conformer	shape	relative energy (kcal/mol)
1	O1-C2-O3-H12 -1°; O1-C2-C4-C5 -21°; C2-C4-C5-C6 71°; C5-C6-O7-C8 -166°; C6-O7-C8-C9 77°; hydrogen bond O11-H···O1 1.86 Å	0.00
2	O1-C2-O3-H12 0°; O1-C2-C4-C5 -6°; C2-C4-C5-C6 -151°; C5-C6-O7-C8 136°; C6-O7-C8-C9 -81°	2.87
3	O1-C2-O3-H12 0°; O1-C2-C4-C5 7°; C2-C4-C5-C6 148°; C5-C6-O7-C8 -172°; C6-O7-C8-C9 -73°	3.00
4	O1-C2-O3-H12 0°; O1-C2-C4-C5 -7°; C2-C4-C5-C6 -161°; C5-C6-O7-C8 167°; C6-O7-C8-C9 -75°	3.07